# Conformers, calculated (gas phase, atoms numbered as in the SMILES, hydrogens last, ±0.1 kcal/mol)

## ClCC[P@@H]Cl

conformer,shape,relative energy (kcal/mol)
1,Cl1-C2-C3-P4 -180°; C2-C3-P4-Cl5 -55°,0.00
2,Cl1-C2-C3-P4 -67°; C2-C3-P4-Cl5 -51°,0.05
3,Cl1-C2-C3-P4 177°; C2-C3-P4-Cl5 76°,0.75
4,Cl1-C2-C3-P4 61°; C2-C3-P4-Cl5 71°,0.95
5,Cl1-C2-C3-P4 -179°; C2-C3-P4-Cl5 -173°,1.92

## NC(=O)[C@@H]1C[C@H](C(F)(F)F)OC1=O

conformer,shape,relative energy (kcal/mol)
1,H14-N1-C2-O3 5°; N1-C2-C4-C5 162°; C5-C6-C7-F8 -178°; hydrogen bond N1-H···O13 2.14 Å,0.00
2,H14-N1-C2-O3 164°; N1-C2-C4-C5 162°; C5-C6-C7-F8 180°; hydrogen bond N1-H···O13 2.07 Å,0.21

## FC(F)(F)c1c[nH]c(C(F)(F)F)n1

conformer,shape,relative energy (kcal/mol)
1,F1-C2-C5-C6 120°; N7-C8-C9-F10 118°,0.00
2,F1-C2-C5-C6 -179°; N7-C8-C9-F10 -1°,1.53

## C[S@@](=O)C[C@@H](O)[C@@H](O)C(F)(F)F

conformer,shape,relative energy (kcal/mol)
1,C1-S2-C4-C5 177°; S2-C4-C5-O6 -67°; C4-C5-O6-H19 -179°; C4-C5-C7-O8 43°; C5-C7-O8-H21 -85°; hydrogen bond O8-H···O3 1.84 Å,0.00
2,C1-S2-C4-C5 -164°; S2-C4-C5-O6 68°; C4-C5-O6-H19 -46°; C4-C5-C7-O8 -63°; C5-C7-O8-H21 -47°; hydrogen bond O6-H···O3 1.84 Å; hydrogen bond O8-H···O6 2.17 Å,0.17
3,C1-S2-C4-C5 -174°; S2-C4-C5-O6 -50°; C4-C5-O6-H19 98°; C4-C5-C7-O8 -76°; C5-C7-O8-H21 60°; hydrogen bond O6-H···O8 2.17 Å; hydrogen bond O8-H···O3 1.73 Å,0.33
4,C1-S2-C4-C5 -104°; S2-C4-C5-O6 -57°; C4-C5-O6-H19 57°; C4-C5-C7-O8 -54°; C5-C7-O8-H21 -23°; hydrogen bond O6-H···O3 1.92 Å; hydrogen bond O8-H···O3 1.79 Å,1.04
5,C1-S2-C4-C5 -160°; S2-C4-C5-O6 74°; C4-C5-O6-H19 -55°; C4-C5-C7-O8 -172°; C5-C7-O8-H21 39°; hydrogen bond O6-H···O3 1.88 Å; hydrogen bond O8-H···O6 2.06 Å,1.39